Distorted molecules, calculated forces (eV/Å, ±0.009) and positions (Å). Atoms in the order of the SMILES, hydrogens last

**NNC(=S)NCF**

Energy above the relaxed shape: 0.549 eV

atom Fx Fy Fz x y z
N1 -1.639 -1.335 4.981 -0.626 -0.976 -1.777
N2 -2.283 -0.014 -2.818 -1.202 0.042 -0.977
C3 3.250 -2.152 0.596 -0.691 0.533 0.137
S4 -0.753 1.187 0.674 -1.339 1.763 0.949
N5 -1.110 2.652 1.855 0.470 -0.174 0.513
C6 1.558 -2.913 -1.247 1.272 0.309 1.622
F7 -0.632 -0.252 0.284 2.326 1.115 1.162
H8 -0.024 0.180 0.085 -1.249 -1.765 -1.866
H9 1.371 1.838 -3.853 -0.295 -0.706 -2.603
H10 1.080 -0.708 0.156 -2.070 0.530 -1.280
H11 0.369 -0.477 -0.389 0.743 -0.935 -0.059
H12 -0.701 0.624 0.242 0.722 0.834 2.358
H13 -0.484 1.368 -0.564 1.752 -0.619 2.088

**CP(C)[C@H]1C(=O)OC[C@@H]1[C@H]1CO1**

Energy above the relaxed shape: 10.676 eV

atom Fx Fy Fz x y z
C1 1.494 -2.828 -3.564 -1.804 1.452 -1.393
P2 0.102 0.367 4.075 -0.033 1.769 -1.128
C3 6.415 -0.256 -8.886 -0.367 3.074 0.348
C4 -5.908 -1.619 -5.488 0.580 0.397 0.244
C5 -5.056 -4.397 1.176 -0.451 0.266 1.189
O6 1.212 1.475 -0.094 -1.004 0.702 2.140
O7 2.582 1.466 0.210 -1.208 -1.134 0.795
C8 -27.508 -11.616 0.710 -0.380 -1.641 -0.271
C9 21.719 15.187 -5.698 0.586 -1.045 -0.480
C10 6.120 -3.990 -0.941 1.743 -1.575 0.156
C11 0.674 0.572 -4.699 1.658 -2.540 1.326
O12 -1.195 0.952 3.202 1.938 -3.023 -0.206
H13 -0.516 -0.017 0.266 -2.391 1.235 -0.528
H14 -0.545 2.386 2.484 -1.783 0.518 -2.245
H15 -0.798 0.053 0.232 -2.020 2.341 -1.983
H16 -5.656 -1.727 6.365 -0.944 2.872 1.039
H17 2.694 -0.498 2.112 0.538 3.548 0.528
H18 -2.850 2.332 -1.686 -0.432 3.877 -0.289
H19 5.627 2.389 2.090 1.261 0.903 0.696
H20 1.656 -1.117 1.632 -0.630 -2.665 -0.516
H21 0.989 1.213 1.543 -1.157 -1.587 -1.286
H22 0.499 -0.510 2.159 0.763 -0.840 -1.628
H23 -2.243 0.174 2.047 2.787 -1.196 -0.279
H24 2.044 0.046 0.956 2.471 -2.780 1.906
H25 -1.553 -0.037 -0.204 0.774 -2.891 1.769

**O=C(O)C[C@H]1C=C(C(F)(F)F)C1**

Energy above the relaxed shape: 0.384 eV

atom Fx Fy Fz x y z
O1 0.167 -1.196 -0.182 -0.562 0.795 2.857
C2 -0.974 2.385 0.989 -0.006 1.539 2.106
O3 1.236 -0.646 -1.987 -0.025 2.894 2.423
C4 1.154 -1.106 2.114 0.650 1.272 0.780
C5 -0.481 0.045 -1.470 0.628 -0.203 0.489
C6 0.323 -0.074 0.286 -0.715 -0.793 0.086
C7 0.860 1.450 0.727 -0.313 -1.145 -1.137
C8 -0.099 -2.128 0.050 -1.018 -1.703 -2.277
F9 -0.019 0.948 -0.842 -1.045 -0.930 -3.328
F10 0.110 0.006 -0.158 -0.401 -2.849 -2.657
F11 -0.203 0.299 0.164 -2.273 -2.059 -1.987
C12 -2.906 0.931 0.729 1.119 -0.579 -0.974
H13 -0.543 -0.273 0.901 -0.490 3.026 3.234
H14 -0.122 0.079 -0.109 1.685 1.619 0.866
H15 -0.923 1.096 -1.413 0.173 1.836 0.052
H16 0.486 -0.490 0.666 1.112 -0.748 1.261
H17 -0.158 0.029 -0.029 -1.627 -0.915 0.644
H18 0.143 0.349 -0.296 1.340 0.272 -1.592
H19 1.949 -1.703 -0.138 1.856 -1.287 -1.013

**CC(=O)OCC(=C=O)c1ccc(F)cc1**

Energy above the relaxed shape: 0.297 eV

atom Fx Fy Fz x y z
C1 0.009 -0.015 -0.015 0.313 3.830 0.537
C2 -0.011 -0.002 0.024 0.914 2.554 1.042
O3 0.003 0.003 -0.026 1.078 2.264 2.200
O4 0.010 -0.002 0.000 1.254 1.740 0.022
C5 -0.025 0.000 -0.010 1.787 0.462 0.434
C6 0.006 -0.021 0.010 0.724 -0.488 0.884
C7 -0.019 -0.008 0.094 0.535 -0.624 2.189
O8 0.010 0.005 -0.063 0.366 -0.774 3.324
C9 -0.171 -0.146 -0.174 -0.143 -1.209 -0.064
C10 -0.010 0.023 -0.029 -0.244 -0.773 -1.388
C11 0.008 -0.099 0.274 -1.052 -1.442 -2.302
C12 -0.485 -1.205 1.345 -1.768 -2.542 -1.876
F13 -0.043 0.070 -0.299 -2.555 -3.190 -2.752
C14 3.821 5.768 -1.890 -1.745 -3.071 -0.550
C15 -1.163 -1.331 -0.416 -0.879 -2.334 0.325
H16 -0.008 -0.001 0.004 -0.629 3.606 0.039
H17 0.003 0.006 0.003 0.973 4.288 -0.195
H18 -0.001 0.006 0.007 0.141 4.502 1.369
H19 0.005 -0.004 -0.007 2.275 0.077 -0.457
H20 0.006 -0.004 0.006 2.525 0.627 1.214
H21 -0.006 -0.009 0.008 0.293 0.108 -1.710
H22 -0.026 -0.047 0.005 -1.137 -1.108 -3.325
H23 -2.008 -3.076 1.059 -2.268 -3.870 -0.278
H24 0.097 0.088 0.085 -0.805 -2.702 1.341